Conformers, computed (gas phase, atoms numbered as in the SMILES, hydrogens last, ±0.1 kcal/mol)

CC(=O)C[SiH2]Cc1ccc(N)cc1

{"conformer": "1", "shape": "C1-C2-C4-Si5 97°; C2-C4-Si5-C6 68°; C4-Si5-C6-C7 62°; Si5-C6-C7-C8 85°; C9-C10-N11-H25 -156°", "energy_above_the_lowest_kcal_per_mol": 0.00}
{"conformer": "2", "shape": "C1-C2-C4-Si5 -77°; C2-C4-Si5-C6 -38°; C4-Si5-C6-C7 72°; Si5-C6-C7-C8 71°; C9-C10-N11-H25 28°", "energy_above_the_lowest_kcal_per_mol": 0.64}
{"conformer": "3", "shape": "C1-C2-C4-Si5 -154°; C2-C4-Si5-C6 49°; C4-Si5-C6-C7 43°; Si5-C6-C7-C8 73°; C9-C10-N11-H25 27°", "energy_above_the_lowest_kcal_per_mol": 0.67}
{"conformer": "4", "shape": "C1-C2-C4-Si5 153°; C2-C4-Si5-C6 -50°; C4-Si5-C6-C7 -43°; Si5-C6-C7-C8 -74°; C9-C10-N11-H25 157°", "energy_above_the_lowest_kcal_per_mol": 0.90}
{"conformer": "5", "shape": "C1-C2-C4-Si5 171°; C2-C4-Si5-C6 64°; C4-Si5-C6-C7 44°; Si5-C6-C7-C8 80°; C9-C10-N11-H25 155°", "energy_above_the_lowest_kcal_per_mol": 1.21}

O=C(Cc1ccco1)C[C@@H](O)C1CC1

{"conformer": "1", "shape": "O1-C2-C3-C4 107°; C2-C3-C4-C5 -85°; O1-C2-C9-C10 -13°; C2-C9-C10-O11 61°; C9-C10-O11-H23 -61°; hydrogen bond O11-H···O1 2.04 Å", "energy_above_the_lowest_kcal_per_mol": 0.00}
{"conformer": "2", "shape": "O1-C2-C3-C4 -109°; C2-C3-C4-C5 95°; O1-C2-C9-C10 48°; C2-C9-C10-O11 -62°; C9-C10-O11-H23 41°; hydrogen bond O11-H···O1 1.97 Å", "energy_above_the_lowest_kcal_per_mol": 0.06}
{"conformer": "3", "shape": "O1-C2-C3-C4 142°; C2-C3-C4-C5 113°; O1-C2-C9-C10 16°; C2-C9-C10-O11 -62°; C9-C10-O11-H23 60°; hydrogen bond O11-H···O1 2.09 Å", "energy_above_the_lowest_kcal_per_mol": 0.63}
{"conformer": "4", "shape": "O1-C2-C3-C4 138°; C2-C3-C4-C5 -89°; O1-C2-C9-C10 13°; C2-C9-C10-O11 -61°; C9-C10-O11-H23 61°; hydrogen bond O11-H···O1 2.08 Å", "energy_above_the_lowest_kcal_per_mol": 0.80}
{"conformer": "5", "shape": "O1-C2-C3-C4 136°; C2-C3-C4-C5 120°; O1-C2-C9-C10 76°; C2-C9-C10-O11 62°; C9-C10-O11-H23 174°", "energy_above_the_lowest_kcal_per_mol": 0.86}

N#C[C@@H]1Cc2ccnc(/C(Br)=N/c3nc[nH]c3Cl)c2N1

{"conformer": "1", "shape": "N8-C9-C10-Br11 6°; C10-N12-C13-N14 5°; hydrogen bond N20-H···N12 2.12 Å", "energy_above_the_lowest_kcal_per_mol": 0.00}
{"conformer": "2", "shape": "N8-C9-C10-Br11 10°; C10-N12-C13-N14 127°; hydrogen bond N20-H···N12 2.12 Å", "energy_above_the_lowest_kcal_per_mol": 0.13}
{"conformer": "3", "shape": "N8-C9-C10-Br11 -6°; C10-N12-C13-N14 3°; hydrogen bond N20-H···N12 2.11 Å", "energy_above_the_lowest_kcal_per_mol": 0.32}
{"conformer": "4", "shape": "N8-C9-C10-Br11 -130°; C10-N12-C13-N14 -2°", "energy_above_the_lowest_kcal_per_mol": 6.10}

N#C[C@@H]1Cc2ccnc(/C(Br)=N\c3nc[nH]c3Cl)c2N1

{"conformer": "1", "shape": "N8-C9-C10-Br11 52°; C10-N12-C13-N14 -126°; hydrogen bond N20-H···N14 2.22 Å", "energy_above_the_lowest_kcal_per_mol": 0.00}
{"conformer": "2", "shape": "N8-C9-C10-Br11 71°; C10-N12-C13-N14 -39°; hydrogen bond N20-H···N14 2.16 Å", "energy_above_the_lowest_kcal_per_mol": 0.37}
{"conformer": "3", "shape": "N8-C9-C10-Br11 72°; C10-N12-C13-N14 -46°; hydrogen bond N20-H···N14 2.13 Å", "energy_above_the_lowest_kcal_per_mol": 0.40}
{"conformer": "4", "shape": "N8-C9-C10-Br11 56°; C10-N12-C13-N14 13°", "energy_above_the_lowest_kcal_per_mol": 1.34}

N#CCCCCc1ccc(C#N)cc1

{"conformer": "1", "shape": "C2-C3-C4-C5 -61°; C3-C4-C5-C6 180°; C4-C5-C6-C7 -62°; C5-C6-C7-C8 -69°", "energy_above_the_lowest_kcal_per_mol": 0.00}
{"conformer": "2", "shape": "C2-C3-C4-C5 55°; C3-C4-C5-C6 60°; C4-C5-C6-C7 57°; C5-C6-C7-C8 -116°", "energy_above_the_lowest_kcal_per_mol": 0.12}
{"conformer": "3", "shape": "C2-C3-C4-C5 63°; C3-C4-C5-C6 -178°; C4-C5-C6-C7 -178°; C5-C6-C7-C8 93°", "energy_above_the_lowest_kcal_per_mol": 0.13}
{"conformer": "4", "shape": "C2-C3-C4-C5 -51°; C3-C4-C5-C6 -57°; C4-C5-C6-C7 -177°; C5-C6-C7-C8 -84°", "energy_above_the_lowest_kcal_per_mol": 0.15}
{"conformer": "5", "shape": "C2-C3-C4-C5 -180°; C3-C4-C5-C6 -180°; C4-C5-C6-C7 -179°; C5-C6-C7-C8 88°", "energy_above_the_lowest_kcal_per_mol": 0.49}

C#C[C@@H]([C@@H](CC)c1conn1)[P@@](C)[C@@H](F)[C@H](O)CN

{"conformer": "1", "shape": "C2-C3-C4-C5 -174°; C3-C4-C5-C6 -177°; C3-C4-C7-C8 111°; C2-C3-P12-C13 -45°; C3-P12-C14-F15 81°; hydrogen bond O17-H···N19 2.05 Å", "energy_above_the_lowest_kcal_per_mol": 0.00}
{"conformer": "2", "shape": "C2-C3-C4-C5 -171°; C3-C4-C5-C6 -175°; C3-C4-C7-C8 115°; C2-C3-P12-C13 -48°; C3-P12-C14-F15 50°", "energy_above_the_lowest_kcal_per_mol": 2.83}
{"conformer": "3", "shape": "C2-C3-C4-C5 -52°; C3-C4-C5-C6 -57°; C3-C4-C7-C8 101°; C2-C3-P12-C13 -35°; C3-P12-C14-F15 61°", "energy_above_the_lowest_kcal_per_mol": 4.55}
{"conformer": "4", "shape": "C2-C3-C4-C5 -59°; C3-C4-C5-C6 -173°; C3-C4-C7-C8 -41°; C2-C3-P12-C13 72°; C3-P12-C14-F15 -31°", "energy_above_the_lowest_kcal_per_mol": 4.85}
{"conformer": "5", "shape": "C2-C3-C4-C5 -84°; C3-C4-C5-C6 51°; C3-C4-C7-C8 84°; C2-C3-P12-C13 63°; C3-P12-C14-F15 91°", "energy_above_the_lowest_kcal_per_mol": 5.73}